# Conformers of C=C[C@@H]1CCC[C@@H]1N(C)C (calculated, isolated molecules, atoms numbered as in the SMILES, hydrogens last, from a machine-learned potential, ±0.4 kJ/mol)

conformer,shape,energy above the lowest (kJ/mol)
1,C1-C2-C3-C4 -116°; C6-C7-N8-C9 60°,0.0
2,C1-C2-C3-C4 116°; C6-C7-N8-C9 -176°,5.8
3,C1-C2-C3-C4 -122°; C6-C7-N8-C9 34°,10.7
4,C1-C2-C3-C4 -14°; C6-C7-N8-C9 -54°,13.6
5,C1-C2-C3-C4 -124°; C6-C7-N8-C9 82°,16.7